## Computed bonds broken and formed (isolated molecules, 298.15 K, bond dissociation enthalpies in kJ/mol, from a machine-learned potential, ±2 kJ/mol)

COCOC(=O)CC(F)(F)F + ammonia (N) -> methylamine (CN) + O=C(CC(F)(F)F)OCO: ΔH -5.9 kJ/mol
  broken: C-O in COCOC(=O)CC(F)(F)F 347.7, N-H in ammonia (N) 448.6
  formed: C-N in methylamine (CN) 352.4, O-H in O=C(CC(F)(F)F)OCO 449.8